# Bonds broken and formed, computed (isolated molecules, 298.15 K, bond dissociation enthalpies in kJ/mol, from a machine-learned potential, ±2 kJ/mol)

O=C1CC(C2CC2)CN1F + N -> NC1CC1 + O=C1CCCN1F
Broken: C-C in O=C1CC(C2CC2)CN1F 412.0, N-H in N 448.6
Formed: C-N in NC1CC1 400.2, C-H in O=C1CCCN1F 415.9
ΔH = 860.6 - 816.1 = 44.5 kJ/mol